## Conformers, calculated (gas phase, atoms numbered as in the SMILES, hydrogens last, ±0.004 eV)

### CCOc1cccc2cc(P(C)C)c(OC)c(NN)c12

conformer: shape | ΔE (eV)
- 1: C1-C2-O3-C4 179°; C2-O3-C4-C5 0°; C9-C10-P11-C12 112°; C10-C14-O15-C16 -103°; C14-C17-N18-N19 58° | 0.000
- 2: C1-C2-O3-C4 77°; C2-O3-C4-C5 6°; C9-C10-P11-C12 -127°; C10-C14-O15-C16 113°; C14-C17-N18-N19 -56° | 0.163

### CCOc1cccc2cccc(CNc3ncc(NN)[nH]3)c12

- 1: C1-C2-O3-C4 -77°; C2-O3-C4-C5 -6°; C11-C12-C13-N14 105°; C12-C13-N14-C15 166°; C13-N14-C15-N16 -132° | 0.000
- 2: C1-C2-O3-C4 -177°; C2-O3-C4-C5 -1°; C11-C12-C13-N14 -106°; C12-C13-N14-C15 171°; C13-N14-C15-N16 121° | 0.005
- 3: C1-C2-O3-C4 -82°; C2-O3-C4-C5 3°; C11-C12-C13-N14 104°; C12-C13-N14-C15 145°; C13-N14-C15-N16 12° | 0.025
- 4: C1-C2-O3-C4 -180°; C2-O3-C4-C5 -1°; C11-C12-C13-N14 3°; C12-C13-N14-C15 -167°; C13-N14-C15-N16 -123° | 0.064
- 5: C1-C2-O3-C4 -179°; C2-O3-C4-C5 -2°; C11-C12-C13-N14 3°; C12-C13-N14-C15 -172°; C13-N14-C15-N16 -122° | 0.085

### CCOc1cccc2ccccc12

- 1: C1-C2-O3-C4 -180°; C2-O3-C4-C5 0° | 0.000
- 2: C1-C2-O3-C4 79°; C2-O3-C4-C5 4° | 0.057
- 3: C1-C2-O3-C4 -177°; C2-O3-C4-C5 -91° | 0.133

### CCOc1cccc2ccsc12

- 1: C1-C2-O3-C4 -180°; C2-O3-C4-C5 1° | 0.000
- 2: C1-C2-O3-C4 78°; C2-O3-C4-C5 4° | 0.050
- 3: C1-C2-O3-C4 176°; C2-O3-C4-C5 92° | 0.126

### CCOc1cccc2nncnc12

- 1: C1-C2-O3-C4 179°; C2-O3-C4-C5 0° | 0.000
- 2: C1-C2-O3-C4 -174°; C2-O3-C4-C5 -114° | 0.081
- 3: C1-C2-O3-C4 158°; C2-O3-C4-C5 -131° | 0.089
- 4: C1-C2-O3-C4 180°; C2-O3-C4-C5 180° | 0.116

### CCOc1ccccc1C#Cn1ncc(P(C)C)n1

- 1: C1-C2-O3-C4 180°; C2-O3-C4-C5 -1°; C14-C15-P16-C17 -130° | 0.000
- 2: C1-C2-O3-C4 -179°; C2-O3-C4-C5 0°; C14-C15-P16-C17 -121° | 0.027
- 3: C1-C2-O3-C4 179°; C2-O3-C4-C5 0°; C14-C15-P16-C17 -72° | 0.032
- 4: C1-C2-O3-C4 -78°; C2-O3-C4-C5 -4°; C14-C15-P16-C17 135° | 0.055